Isomers (computed, gas phase, 298.15 K):

C8H16N2O2 (±2 kJ/mol):

isomer	enthalpy above the lowest of these (kJ/mol)
CCCNC(=O)[C@H](N)CC(C)=O	0.0
CC(=O)CNC(=O)[C@H](N)C(C)C	5.7
COC[C@H](N)C(=O)NCC1CC1	158.5

C4H10BNO3 (±0.8 kJ/mol):

isomer	enthalpy above the lowest of these (kJ/mol)
CCC/C(=N\O)B(O)O	0.0
CCC/C(=N/O)B(O)O	32.3

C6H8F2N2S (±2 kJ/mol):

isomer	enthalpy above the lowest of these (kJ/mol)
CC(C)C(F)(F)c1nncs1	0.0
NC[C@H](S)c1c(F)c[nH]c1F	46.5

C6H5F3N2O2S (±3 kJ/mol):

isomer	enthalpy above the lowest of these (kJ/mol)
CC(=O)Cc1nsc(OC(F)(F)F)n1	0.0
CS(=O)(=O)c1ccnc(C(F)(F)F)n1	62.7
CS(=O)(=O)c1ccc(C(F)(F)F)nn1	151.9

C19H27N3O2 (±1.4 kJ/mol):

isomer	enthalpy above the lowest of these (kJ/mol)
C=C[C@H](C)[C@H]1C[C@](C)(NC(C)=O)C[C@@H]1NC(=O)Nc1ccccc1	0.0
C=C[C@H](C)[C@H]1C[C@@](C)(NC(C)=O)C[C@H]1NC(=O)Nc1ccccc1	13.4
C=C[C@H](C)[C@H]1C[C@@](C)(NC(C)=O)C[C@@H]1NC(=O)Nc1ccccc1	24.6
C=C[C@H](C)[C@H]1C[C@](C)(NC(C)=O)C[C@H]1NC(=O)Nc1ccccc1	24.7

C13H13F3O2 (±3 kJ/mol):

isomer	enthalpy above the lowest of these (kJ/mol)
CC[C@H](O)/C=C/C(=O)c1ccc(C(F)(F)F)cc1	0.0
O=C(CC1CC1)[C@H](O)c1ccc(C(F)(F)F)cc1	34.0
CC#CC[C@H](O)[C@H](O)c1ccc(C(F)(F)F)cc1	90.8
C#CCC(OC)(OC)c1ccc(C(F)(F)F)cc1	176.1